Tautomers (calculated, isolated molecules, 298.15 K, from a machine-learned potential, ±1.5 kJ/mol)

| tautomer A | tautomer B | ΔH (A to B) (kJ/mol) | ΔG (A to B) (kJ/mol) |
| --- | --- | --- | --- |
| [O-][N+](O)=C=CCl | O=[N+]([O-])C=CCl | -173.4 | -170.5 |
| CC(=O)C1=CSCC1=O | CC(=O)c1cscc1O | -26.2 | -22.9 |
| C=C(O)C1=CSCC1=O | CC(=O)c1cscc1O | -70.0 | -69.8 |
| C=C(O)c1cscc1O | CC(=O)c1cscc1O | -72.4 | -73.3 |
| C=C(C#N)COCC=O | C=C(C#N)COC=CO | 18.7 | 19.5 |
| C=Cc1ccc(=S)[nH]c1 | C=Cc1ccc(S)nc1 | -4.3 | -6.3 |
| CC=C1C=CC(=S)N=C1 | C=Cc1ccc(S)nc1 | -68.1 | -67.8 |
| C=C(O)N1CCC(S)C1 | CC(=O)N1CCC(S)C1 | -100.6 | -102.7 |
| C=CC1=C(O)C1 | C=CC1CC1=O | -80.1 | -77.2 |
| CC=C1CC1=O | C=CC1CC1=O | -21.3 | -19.4 |
| CCc1cc1=O | C=CC1CC1=O | 7.7 | 9.9 |
| C=CC1C=C1O | C=CC1CC1=O | -85.9 | -85.6 |
| CN1CC(F)C=C1O | CN1CC(F)CC1=O | -103.8 | -105.3 |
| O=NCn1cccn1 | ON=Cn1cccn1 | -75.8 | -71.8 |
| NC1COC(O)=C1S | NC1COC(=O)C1S | -73.2 | -71.1 |
| NC1COC(O)C1=S | NC1COC(=O)C1S | -100.0 | -99.3 |
| N=C1COC(O)C1S | NC1COC(=O)C1S | -73.1 | -71.9 |
| NC1=COC(O)C1S | NC1COC(=O)C1S | -81.8 | -79.7 |
| C=C(O)C=COC(C)=O | CC(=O)C=COC(C)=O | -45.4 | -47.4 |
| C=C(O)OC=CC(C)=O | CC(=O)C=COC(C)=O | -108.6 | -109.9 |
| C=C(O)C=COC(=C)O | CC(=O)C=COC(C)=O | -157.3 | -162.0 |
| OC(=CCl)OCBr | O=C(CCl)OCBr | -85.6 | -86.9 |
| Clc1c[nH]nn1 | Clc1cn[nH]n1 | -15.4 | -15.3 |
| Clc1cnn[nH]1 | Clc1cn[nH]n1 | -21.4 | -21.0 |